Enthalpies of homolysis (computed, isolated molecules, 298.15 K, some bonds left out, ±0.03 eV)

CNC1(NC(C)=O)CC1

bond	radicals formed	enthalpy of homolysis (eV)
C-H	CNC1(NC(C)=O)[CH]C1 + [H]	4.746
N-H	CNC1([N]C(C)=O)CC1 + [H]	4.414
C-N	CN[C]1CC1 + CC([NH])=O	4.301
C-H	[CH2]C(=O)NC1(NC)CC1 + [H]	4.259
N-H	C[N]C1(NC(C)=O)CC1 + [H]	4.103
C-H	[CH2]NC1(NC(C)=O)CC1 + [H]	4.040
C-N	CNC1([NH])CC1 + C[C]=O	4.013
C-N	C[NH] + CC(=O)N[C]1CC1	3.906
C-C	CNC1(N[C]=O)CC1 + [CH3]	3.818
C-N	[CH3] + CC(=O)NC1([NH])CC1	3.517

CNC1(NC)COCO1

bond	radicals formed	enthalpy of homolysis (eV)
N-H	C[N]C1(NC)COCO1 + [H]	4.180
C-H	CNC1(NC)[CH]OCO1 + [H]	4.096
C-H	CNC1(NC)CO[CH]O1 + [H]	4.046
C-H	[CH2]NC1(NC)COCO1 + [H]	3.997
C-N	C[NH] + CN[C]1COCO1	3.677
C-N	[CH3] + CNC1([NH])COCO1	3.626

CNC1(NO)CN1

bond	radicals formed	enthalpy of homolysis (eV)
C-H	CNC1(NO)[CH]N1 + [H]	4.521
N-H	CNC1(NO)C[N]1 + [H]	4.214
C-H	[CH2]NC1(NO)CN1 + [H]	4.128
N-H	C[N]C1(NO)CN1 + [H]	4.060
C-N	C[NH] + ON[C]1CN1	3.997
N-H	CNC1([N]O)CN1 + [H]	3.464
C-N	[CH3] + [NH]C1(NO)CN1	3.430
C-N	CN[C]1CN1 + [NH]O	3.269
O-H	CNC1(N[O])CN1 + [H]	3.195
N-O	CNC1([NH])CN1 + [OH]	2.623

CNC1(OC2CCC2CN)CCNC1

bond	radicals formed	enthalpy of homolysis (eV)
C-H	CNC1(OC2[CH]CC2CN)CCNC1 + [H]	4.449
C-H	CNC1(OC2C[CH]C2CN)CCNC1 + [H]	4.436
C-H	CNC1(OC2CC[C]2CN)CCNC1 + [H]	4.390
C-H	CNC1(OC2CCC2CN)[CH]CNC1 + [H]	4.335
N-H	CNC1(OC2CCC2C[NH])CCNC1 + [H]	4.297
N-H	C[N]C1(OC2CCC2CN)CCNC1 + [H]	4.194
C-H	CNC1(O[C]2CCC2CN)CCNC1 + [H]	4.143
C-H	[CH2]NC1(OC2CCC2CN)CCNC1 + [H]	4.050
C-H	CNC1(OC2CCC2CN)C[CH]NC1 + [H]	4.037
N-H	CNC1(OC2CCC2CN)CC[N]C1 + [H]	4.005
C-H	CNC1(OC2CCC2CN)[CH]NCC1 + [H]	3.994
C-H	CNC1(OC2CCC2[CH]N)CCNC1 + [H]	3.930
C-O	CNC1([O])CCNC1 + NCC1[CH]CC1	3.756
C-C	CNC1(OC2[CH]CC2)CCNC1 + [CH2]N	3.704
C-N	C[NH] + NCC1CCC1O[C]1CCNC1	3.701
C-N	[CH2]C1CCC1OC1(NC)CCNC1 + [NH2]	3.685
C-N	[CH3] + [NH]C1(OC2CCC2CN)CCNC1	3.628
C-O	CN[C]1CCNC1 + NCC1CCC1[O]	3.586

CNC1(S(C)(=O)=O)SC(OC)CC1CN

bond	radicals formed	enthalpy of homolysis (eV)
C-H	[CH2]S(=O)(=O)C1(NC)SC(OC)CC1CN + [H]	4.556
C-H	CNC1(S(C)(=O)=O)SC(OC)[CH]C1CN + [H]	4.404
N-H	CNC1(S(C)(=O)=O)SC(OC)CC1C[NH] + [H]	4.387
C-H	[CH2]OC1CC(CN)C(NC)(S(C)(=O)=O)S1 + [H]	4.231
N-H	C[N]C1(S(C)(=O)=O)SC(OC)CC1CN + [H]	4.188
C-H	CNC1(S(C)(=O)=O)SC(OC)C[C]1CN + [H]	4.162
C-H	[CH2]NC1(S(C)(=O)=O)SC(OC)CC1CN + [H]	4.099
C-H	CNC1(S(C)(=O)=O)S[C](OC)CC1CN + [H]	4.079
C-H	CNC1(S(C)(=O)=O)SC(OC)CC1[CH]N + [H]	3.983
C-N	[CH2]C1CC(OC)SC1(NC)S(C)(=O)=O + [NH2]	3.718
C-O	CNC1(S(C)(=O)=O)SC([O])CC1CN + [CH3]	3.521
C-O	CNC1(S(C)(=O)=O)S[CH]CC1CN + C[O]	3.516
C-N	[CH3] + COC1CC(CN)C([NH])(S(C)(=O)=O)S1	3.502
C-C	CNC1(S(C)(=O)=O)[CH]CC(OC)S1 + [CH2]N	3.465
C-N	C[NH] + COC1CC(CN)[C](S(C)(=O)=O)S1	3.294
C-S	CN[C]1SC(OC)CC1CN + C[S](=O)=O	2.569

CNC1(S(N)(=O)=O)CCCCC(NOC(C)=O)C1

bond	radicals formed	enthalpy of homolysis (eV)
N-H	CNC1(S([NH])(=O)=O)CCCCC(NOC(C)=O)C1 + [H]	4.677
C-H	[CH2]C(=O)ONC1CCCCC(NC)(S(N)(=O)=O)C1 + [H]	4.312
C-H	CNC1(S(N)(=O)=O)CCC[CH]C(NOC(C)=O)C1 + [H]	4.305
N-H	C[N]C1(S(N)(=O)=O)CCCCC(NOC(C)=O)C1 + [H]	4.285
C-H	CNC1(S(N)(=O)=O)CC[CH]CC(NOC(C)=O)C1 + [H]	4.271
C-H	CNC1(S(N)(=O)=O)[CH]CCCC(NOC(C)=O)C1 + [H]	4.253
C-H	CNC1(S(N)(=O)=O)C[CH]CCC(NOC(C)=O)C1 + [H]	4.247
C-H	CNC1(S(N)(=O)=O)[CH]C(NOC(C)=O)CCCC1 + [H]	4.201
C-C	CNC1(S(N)(=O)=O)CCCCC(NO[C]=O)C1 + [CH3]	4.144
C-H	[CH2]NC1(S(N)(=O)=O)CCCCC(NOC(C)=O)C1 + [H]	4.090
C-H	CNC1(S(N)(=O)=O)CCCC[C](NOC(C)=O)C1 + [H]	4.065
N-H	CNC1(S(N)(=O)=O)CCCCC([N]OC(C)=O)C1 + [H]	3.969
C-N	C[NH] + CC(=O)ONC1CCCC[C](S(N)(=O)=O)C1	3.478
C-N	CNC1(S(N)(=O)=O)C[CH]CCCC1 + CC(=O)O[NH]	3.310
C-S	CN[C]1CCCCC(NOC(C)=O)C1 + N[S](=O)=O	3.028
C-O	CNC1(S(N)(=O)=O)CCCCC(N[O])C1 + C[C]=O	3.020
N-O	CNC1(S(N)(=O)=O)CCCCC([NH])C1 + CC([O])=O	2.590

CNC1(S)Cc2c(SCNN)nnnc21

bond	radicals formed	enthalpy of homolysis (eV)
N-H	C[N]C1(S)Cc2c(SCNN)nnnc21 + [H]	4.208
C-H	[CH2]NC1(S)Cc2c(SCNN)nnnc21 + [H]	4.125
C-H	CNC1(S)[CH]c2c(SCNN)nnnc21 + [H]	4.051
C-H	CNC1(S)Cc2c(S[CH]NN)nnnc21 + [H]	4.019
C-S	CNC1(S)Cc2[c]nnnc21 + NNC[S]	3.822
S-H	CNC1([S])Cc2c(SCNN)nnnc21 + [H]	3.816
C-N	[CH3] + [NH]C1(S)Cc2c(SCNN)nnnc21	3.602
N-H	CNC1(S)Cc2c(SCN[NH])nnnc21 + [H]	3.571
N-H	CNC1(S)Cc2c(SC[N]N)nnnc21 + [H]	3.508
C-S	CNC1(S)Cc2c([S])nnnc21 + [CH2]NN	3.188
C-N	C[NH] + NNCSc1nnnc2c1C[C]2S	3.187
N-N	CNC1(S)Cc2c(SC[NH])nnnc21 + [NH2]	2.926
C-N	[CH2]Sc1nnnc2c1CC2(S)NC + [NH]N	2.823
C-S	CN[C]1Cc2c(SCNN)nnnc21 + [SH]	2.552